# Vibrations (calculated, isolated molecules, harmonic)

## O=C(c1ccc2ccnnc2c1)c1ncsc1O, C12H7N3O2S

Harmonic vibrations (cm^-1): 13, 42, 84, 111, 158, 180, 217, 233, 250, 295, 387, 397, 403, 418, 474, 493, 521, 530, 548, 595, 637, 648, 661, 674, 738, 767, 782, 799, 805, 809, 832, 863, 864, 878, 910, 960, 978, 991, 1005, 1033, 1045, 1119, 1161, 1197, 1215, 1240, 1280, 1296, 1301, 1323, 1391, 1419, 1435, 1444, 1477, 1505, 1531, 1544, 1579, 1627, 1643, 1669, 3186, 3189, 3212, 3220, 3232, 3237, 3238
Zero-point energy: 108.6 kcal/mol
Entropy at 298.15 K (vibrations below 60 cm^-1 counted as 60): 485.6 J/(mol K)
Rotational constants (GHz): 1.008, 0.197, 0.165

## O=C(c1ccc2cncnc2c1)[C@H]1OCC[C@@H]1/C=N\O, C14H13N3O3

Harmonic vibrations (cm^-1): 19, 25, 60, 73, 80, 97, 143, 168, 181, 212, 226, 238, 305, 332, 365, 393, 395, 429, 442, 475, 518, 542, 546, 587, 608, 647, 659, 676, 735, 749, 798, 805, 814, 846, 866, 897, 914, 922, 924, 945, 948, 960, 964, 979, 999, 1008, 1028, 1076, 1091, 1098, 1122, 1153, 1159, 1198, 1217, 1231, 1247, 1274, 1279, 1299, 1302, 1325, 1336, 1343, 1360, 1383, 1388, 1393, 1409, 1413, 1442, 1477, 1496, 1523, 1524, 1606, 1628, 1670, 1700, 1744, 3028, 3057, 3073, 3109, 3123, 3134, 3152, 3175, 3182, 3194, 3214, 3214, 3843
Zero-point energy: 161.5 kcal/mol
Entropy at 298.15 K (vibrations below 60 cm^-1 counted as 60): 545.2 J/(mol K)
Rotational constants (GHz): 0.723, 0.180, 0.176

## O=C(c1ccc2cnnc(CCO)c2c1)c1nnn[nH]1, C12H10N6O2

Harmonic vibrations (cm^-1): 21, 44, 47, 70, 82, 131, 154, 172, 189, 211, 237, 263, 282, 292, 384, 411, 424, 466, 474, 532, 546, 556, 590, 615, 634, 651, 666, 698, 727, 745, 788, 803, 856, 857, 880, 904, 940, 942, 961, 965, 1007, 1009, 1028, 1059, 1070, 1075, 1096, 1107, 1114, 1169, 1211, 1230, 1239, 1252, 1266, 1301, 1317, 1361, 1381, 1402, 1403, 1414, 1423, 1443, 1449, 1461, 1465, 1509, 1528, 1559, 1593, 1630, 1668, 1707, 3028, 3030, 3074, 3106, 3172, 3191, 3217, 3223, 3647, 3763
Zero-point energy: 139.5 kcal/mol
Entropy at 298.15 K (vibrations below 60 cm^-1 counted as 60): 537.1 J/(mol K)
Rotational constants (GHz): 0.551, 0.212, 0.155

## O=C(c1ccc2ncnnc2n1)c1ncnc(CCO)c1Cl, C13H9ClN6O2

Harmonic vibrations (cm^-1): 19, 23, 30, 53, 82, 89, 118, 146, 172, 174, 199, 216, 232, 273, 277, 330, 382, 395, 404, 445, 463, 487, 496, 516, 526, 540, 563, 611, 622, 639, 666, 677, 754, 781, 795, 816, 840, 854, 882, 885, 915, 956, 972, 979, 981, 998, 1017, 1040, 1073, 1080, 1109, 1146, 1153, 1189, 1220, 1228, 1252, 1266, 1297, 1312, 1335, 1360, 1382, 1405, 1423, 1433, 1439, 1451, 1455, 1480, 1511, 1518, 1552, 1572, 1595, 1612, 1645, 1765, 3027, 3038, 3080, 3109, 3201, 3208, 3213, 3225, 3781
Zero-point energy: 136.5 kcal/mol
Entropy at 298.15 K (vibrations below 60 cm^-1 counted as 60): 575.2 J/(mol K)
Rotational constants (GHz): 0.496, 0.152, 0.135

## O=C(c1ccc[nH]1)[C@]1(C(F)F)CCC[C@@H](C(F)(F)F)C1, C13H14F5NO

Harmonic vibrations (cm^-1): 39, 49, 60, 70, 86, 120, 124, 137, 166, 179, 202, 224, 253, 285, 300, 315, 353, 394, 402, 435, 465, 480, 529, 555, 567, 578, 594, 601, 632, 670, 698, 733, 758, 767, 805, 845, 852, 877, 896, 900, 903, 918, 961, 970, 979, 1041, 1064, 1070, 1096, 1114, 1117, 1135, 1139, 1143, 1147, 1177, 1195, 1207, 1235, 1266, 1289, 1299, 1304, 1331, 1335, 1362, 1368, 1382, 1389, 1392, 1397, 1419, 1437, 1440, 1466, 1488, 1490, 1495, 1500, 1513, 1582, 1691, 3026, 3039, 3053, 3065, 3088, 3090, 3106, 3116, 3120, 3135, 3255, 3266, 3278, 3646
Zero-point energy: 165.2 kcal/mol
Entropy at 298.15 K (vibrations below 60 cm^-1 counted as 60): 564.5 J/(mol K)
Rotational constants (GHz): 0.592, 0.208, 0.192

## O=C(c1ccc[nH]1)[C@]12CCCC[C@H]1CCOC2, C14H19NO2

Harmonic vibrations (cm^-1): 37, 67, 104, 152, 167, 179, 186, 200, 237, 283, 316, 348, 358, 394, 402, 437, 466, 501, 531, 583, 593, 610, 631, 666, 689, 755, 756, 781, 828, 842, 850, 874, 883, 897, 900, 917, 921, 955, 988, 1004, 1020, 1026, 1032, 1066, 1080, 1094, 1110, 1117, 1133, 1141, 1150, 1163, 1185, 1208, 1239, 1259, 1274, 1290, 1300, 1325, 1332, 1346, 1351, 1359, 1373, 1377, 1384, 1393, 1402, 1409, 1424, 1436, 1459, 1484, 1489, 1489, 1494, 1498, 1508, 1512, 1522, 1578, 1661, 2994, 3010, 3022, 3023, 3029, 3032, 3035, 3056, 3072, 3073, 3079, 3080, 3088, 3105, 3109, 3253, 3272, 3292, 3652
Zero-point energy: 197.4 kcal/mol
Entropy at 298.15 K (vibrations below 60 cm^-1 counted as 60): 488.0 J/(mol K)
Rotational constants (GHz): 0.889, 0.352, 0.311